# Reaction energies (computed, isolated molecules, 298.15 K, from a machine-learned potential, ±0.02 eV)

reaction,heat of reaction (eV),ΔG (eV),log10 K
N#CC(O)CCC(=O)O = N#CC=CCC(=O)O + O,0.361,-0.168,2.8
N#CC(O)CCC(=O)O + ClCl = N#CC(O)C(Cl)CC(=O)O + Cl,-1.125,-1.128,19.1
N#CC(O)CCC(=O)O = CCC(O)C#N + O=C=O,-0.220,-0.721,12.2
N#CC(O)CCC(=O)O + CN = CNC(=O)CCC(O)C#N + O,-0.372,-0.347,5.9
N#CC(O)CCC(=O)O + ClCl = N#CC(O)(Cl)CCC(=O)O + Cl,-1.174,-1.184,20.0
N#CC(O)CCC(=O)O = N#CC(=O)CCC(=O)O + [H][H],0.882,0.467,-7.9
N#CC(O)CCC(=O)O + O = NC(=O)C(O)CCC(=O)O,-1.004,-0.502,8.5
N#CC(O)CCC(=O)O + C = CCCC(=O)O + N#CCO,0.374,0.236,-4.0
N#CC(O)CCO = N#CC=CCO + O,0.379,-0.130,2.2
N#CC(O)CCO = N#CC(O)CC=O + [H][H],0.847,0.470,-7.9
N#CC(O)CCO = N#CC(=O)CCO + [H][H],0.895,0.497,-8.4
N#CC(O)CCO + O = NC(=O)C(O)CCO,-0.973,-0.475,8.0
N#CC(O)CCO + ClCl = N#CC(O)C(Cl)CO + Cl,-1.183,-1.178,19.9
N#CC(O)CCO + ClCl = N#CC(O)(Cl)CCO + Cl,-1.244,-1.206,20.4
N#CC(O)CCO + C = CCC(O)C#N + CO,0.344,0.231,-3.9
N#CC(O)CCO + C = CC(O)C#N + CCO,0.226,0.110,-1.9